## Deprotonation enthalpies (computed, isolated molecules, 298.15 K, ±0.5 kcal/mol)

### NC(=O)N1CCC(C2CC2)C1

ion formed: atom; deprotonation enthalpy (kcal/mol)
- [NH-]C(=O)N1CCC(C2CC2)C1: N; 362.4

### NC(=O)N1CCC(CO)C1

- [NH-]C(=O)N1CCC(CO)C1: N; 362.0
- NC(=O)N1CCC(C[O-])C1: O; 364.0

### NC(=O)N1CCC(Cl)C1

- [NH-]C(=O)N1CCC(Cl)C1: N; 358.0

### NC(=O)N1CCC(N)C1

- [NH-]C(=O)N1CCC(N)C1: N; 360.5
- [NH-]C1CCN(C(N)=O)C1: N; 382.9